Computed acidities (isolated molecules, 298.15 K, ±0.03 eV):

c1ccc(CNc2ccncc2)cc1

{"ion_formed": "c1ccc(C[N-]c2ccncc2)cc1", "atom": "N", "deprotonation_enthalpy_ev": 15.277}

CCNC(=O)c1cccc(C(F)(F)F)c1

{"ion_formed": "CC[N-]C(=O)c1cccc(C(F)(F)F)c1", "atom": "N", "deprotonation_enthalpy_ev": 15.039}

CS(=O)(=O)COC(=O)NCCc1ccccc1

{"ion_formed": "CS(=O)(=O)COC(=O)[N-]CCc1ccccc1", "atom": "N", "deprotonation_enthalpy_ev": 14.846}
{"ion_formed": "[CH2-]S(=O)(=O)COC(=O)NCCc1ccccc1", "atom": "C", "deprotonation_enthalpy_ev": 15.646}
{"ion_formed": "CS(=O)(=O)[CH-]OC(=O)NCCc1ccccc1", "atom": "C", "deprotonation_enthalpy_ev": 15.719}